**Bond dissociation enthalpies (computed, isolated molecules, 298.15 K, some bonds left out, from a machine-learned potential, ±0.6 kcal/mol)**

CN1CCCCC1=O

bond: radicals formed | bond dissociation enthalpy (kcal/mol)
C-H: CN1C[CH]CCC1=O + hydrogen atom ([H]) | 99.4
C-H: CN1CC[CH]CC1=O + hydrogen atom ([H]) | 99.0
C-H: CN1CCC[CH]C1=O + hydrogen atom ([H]) | 93.7
C-H: [CH2]N1CCCCC1=O + hydrogen atom ([H]) | 93.5
C-N: methyl radical ([CH3]) + O=C1CCCC[N]1 | 91.7
C-H: CN1[CH]CCCC1=O + hydrogen atom ([H]) | 90.8

COC(=O)C1CCN(Br)C(=O)C1

C-O: methoxy radical (C[O]) + O=[C]C1CCN(Br)C(=O)C1 | 101.0
C-H: COC(=O)C1[CH]CN(Br)C(=O)C1 + hydrogen atom ([H]) | 100.7
C-H: [CH2]OC(=O)C1CCN(Br)C(=O)C1 + hydrogen atom ([H]) | 99.8
C-H: COC(=O)C1[CH]C(=O)N(Br)CC1 + hydrogen atom ([H]) | 94.5
C-H: COC(=O)C1C[CH]N(Br)C(=O)C1 + hydrogen atom ([H]) | 92.8
C-C: CO[C]=O + O=C1C[CH]CCN1Br | 91.9
C-H: COC(=O)[C]1CCN(Br)C(=O)C1 + hydrogen atom ([H]) | 91.2
C-O: methyl radical ([CH3]) + [O]C(=O)C1CCN(Br)C(=O)C1 | 88.9
Br-N: COC(=O)C1CC[N]C(=O)C1 + bromine atom ([Br]) | 53.8

COC(=O)C1CCN(C(=O)OC)C(=O)C1

C-O: methoxy radical (C[O]) + COC(=O)N1CCC([C]=O)CC1=O | 101.0
C-H: COC(=O)C1[CH]CN(C(=O)OC)C(=O)C1 + hydrogen atom ([H]) | 100.0
C-H: [CH2]OC(=O)C1CCN(C(=O)OC)C(=O)C1 + hydrogen atom ([H]) | 99.9
C-N: COC(=O)C1CC[N]C(=O)C1 + CO[C]=O | 97.5
C-O: COC(=O)C1CCN([C]=O)C(=O)C1 + methoxy radical (C[O]) | 96.1
C-H: COC(=O)C1C[CH]N(C(=O)OC)C(=O)C1 + hydrogen atom ([H]) | 94.5
C-H: COC(=O)C1[CH]C(=O)N(C(=O)OC)CC1 + hydrogen atom ([H]) | 93.3
C-C: CO[C]=O + COC(=O)N1CC[CH]CC1=O | 90.6
C-H: COC(=O)[C]1CCN(C(=O)OC)C(=O)C1 + hydrogen atom ([H]) | 89.9
C-O: methyl radical ([CH3]) + COC(=O)N1CCC(C([O])=O)CC1=O | 88.8
C-O: COC(=O)C1CCN(C([O])=O)C(=O)C1 + methyl radical ([CH3]) | 82.4

COC(=O)C1CCN(C(C)=O)C(=O)C1

C-O: methoxy radical (C[O]) + CC(=O)N1CCC([C]=O)CC1=O | 101.2
C-H: [CH2]OC(=O)C1CCN(C(C)=O)C(=O)C1 + hydrogen atom ([H]) | 99.7
C-H: COC(=O)C1[CH]CN(C(C)=O)C(=O)C1 + hydrogen atom ([H]) | 99.0
C-H: [CH2]C(=O)N1CCC(C(=O)OC)CC1=O + hydrogen atom ([H]) | 97.7
C-N: COC(=O)C1CC[N]C(=O)C1 + acetyl radical (C[C]=O) | 95.8
C-H: COC(=O)C1C[CH]N(C(C)=O)C(=O)C1 + hydrogen atom ([H]) | 94.1
C-H: COC(=O)C1[CH]C(=O)N(C(C)=O)CC1 + hydrogen atom ([H]) | 93.2
C-C: CO[C]=O + CC(=O)N1CC[CH]CC1=O | 90.4
C-H: COC(=O)[C]1CCN(C(C)=O)C(=O)C1 + hydrogen atom ([H]) | 89.7
C-O: methyl radical ([CH3]) + CC(=O)N1CCC(C([O])=O)CC1=O | 88.9
C-C: COC(=O)C1CCN([C]=O)C(=O)C1 + methyl radical ([CH3]) | 88.8

COC(=O)C1CCN(C(F)(F)F)C(=O)C1

C-F: COC(=O)C1CCN([C](F)F)C(=O)C1 + fluorine atom ([F]) | 124.3
C-O: methoxy radical (C[O]) + O=[C]C1CCN(C(F)(F)F)C(=O)C1 | 101.2
C-H: COC(=O)C1[CH]CN(C(F)(F)F)C(=O)C1 + hydrogen atom ([H]) | 100.5
C-H: [CH2]OC(=O)C1CCN(C(F)(F)F)C(=O)C1 + hydrogen atom ([H]) | 99.8
C-N: COC(=O)C1CC[N]C(=O)C1 + F[C](F)F | 98.8
C-H: COC(=O)C1C[CH]N(C(F)(F)F)C(=O)C1 + hydrogen atom ([H]) | 93.8
C-H: COC(=O)C1[CH]C(=O)N(C(F)(F)F)CC1 + hydrogen atom ([H]) | 93.6
C-C: CO[C]=O + O=C1C[CH]CCN1C(F)(F)F | 92.0
C-H: COC(=O)[C]1CCN(C(F)(F)F)C(=O)C1 + hydrogen atom ([H]) | 91.5
C-O: methyl radical ([CH3]) + [O]C(=O)C1CCN(C(F)(F)F)C(=O)C1 | 89.2

COC(=O)C1CCN(C(N)=O)C(=O)C1

N-H: COC(=O)C1CCN(C([NH])=O)C(=O)C1 + hydrogen atom ([H]) | 114.3
C-N: COC(=O)C1CCN([C]=O)C(=O)C1 + amino radical ([NH2]) | 103.8
C-O: methoxy radical (C[O]) + NC(=O)N1CCC([C]=O)CC1=O | 101.3
C-N: COC(=O)C1CC[N]C(=O)C1 + N[C]=O | 100.4
C-H: [CH2]OC(=O)C1CCN(C(N)=O)C(=O)C1 + hydrogen atom ([H]) | 100.1
C-H: COC(=O)C1[CH]CN(C(N)=O)C(=O)C1 + hydrogen atom ([H]) | 99.0
C-H: COC(=O)C1C[CH]N(C(N)=O)C(=O)C1 + hydrogen atom ([H]) | 94.1
C-H: COC(=O)C1[CH]C(=O)N(C(N)=O)CC1 + hydrogen atom ([H]) | 93.4
C-C: CO[C]=O + NC(=O)N1CC[CH]CC1=O | 90.3
C-H: COC(=O)[C]1CCN(C(N)=O)C(=O)C1 + hydrogen atom ([H]) | 89.6
C-O: methyl radical ([CH3]) + NC(=O)N1CCC(C([O])=O)CC1=O | 89.0

COC(=O)C1CCN(CN)C(=O)C1

N-H: COC(=O)C1CCN(C[NH])C(=O)C1 + hydrogen atom ([H]) | 101.6
C-O: methoxy radical (C[O]) + NCN1CCC([C]=O)CC1=O | 100.9
C-H: COC(=O)C1[CH]CN(CN)C(=O)C1 + hydrogen atom ([H]) | 100.4
C-H: [CH2]OC(=O)C1CCN(CN)C(=O)C1 + hydrogen atom ([H]) | 99.7
C-H: COC(=O)C1[CH]C(=O)N(CN)CC1 + hydrogen atom ([H]) | 94.2
C-C: CO[C]=O + NCN1CC[CH]CC1=O | 92.1
C-H: COC(=O)C1CCN([CH]N)C(=O)C1 + hydrogen atom ([H]) | 91.5
C-H: COC(=O)[C]1CCN(CN)C(=O)C1 + hydrogen atom ([H]) | 91.5
C-H: COC(=O)C1C[CH]N(CN)C(=O)C1 + hydrogen atom ([H]) | 90.4
C-N: COC(=O)C1CC[N]C(=O)C1 + [CH2]N | 89.6
C-O: methyl radical ([CH3]) + NCN1CCC(C([O])=O)CC1=O | 88.6
C-N: [CH2]N1CCC(C(=O)OC)CC1=O + amino radical ([NH2]) | 82.8

COC(=O)C1CCN(Cl)C(=O)C1

C-O: methoxy radical (C[O]) + O=[C]C1CCN(Cl)C(=O)C1 | 101.1
C-H: COC(=O)C1[CH]CN(Cl)C(=O)C1 + hydrogen atom ([H]) | 100.7
C-H: [CH2]OC(=O)C1CCN(Cl)C(=O)C1 + hydrogen atom ([H]) | 99.8
C-H: COC(=O)C1[CH]C(=O)N(Cl)CC1 + hydrogen atom ([H]) | 94.5
C-H: COC(=O)C1C[CH]N(Cl)C(=O)C1 + hydrogen atom ([H]) | 93.2
C-C: CO[C]=O + O=C1C[CH]CCN1Cl | 91.9
C-H: COC(=O)[C]1CCN(Cl)C(=O)C1 + hydrogen atom ([H]) | 91.3
C-O: methyl radical ([CH3]) + [O]C(=O)C1CCN(Cl)C(=O)C1 | 88.9
Cl-N: COC(=O)C1CC[N]C(=O)C1 + chlorine atom ([Cl]) | 63.1